**Calculated reaction enthalpies from bond strengths (isolated molecules, 298.15 K, bond dissociation enthalpies in kJ/mol, from a machine-learned potential, ±2 kJ/mol)**

O=C(CCO)NCF + [H][H] (hydrogen) → CF (fluoromethane) + NC(=O)CCO: ΔH -35.0 kJ/mol
  broken: C-N in O=C(CCO)NCF 426.3, H-H in [H][H] (hydrogen) 435.4
  formed: C-H in CF (fluoromethane) 422.7, N-H in NC(=O)CCO 474.0

O=C(CCO)NCO + C (methane) → CO (methanol) + CCC(=O)NCO: ΔH 29.0 kJ/mol
  broken: O-C in O=C(CCO)NCO 401.0, C-H in C (methane) 438.0
  formed: O-C in CO (methanol) 384.1, C-H in CCC(=O)NCO 425.9